# Proton affinities, computed (isolated molecules, 298.15 K, ±0.5 kcal/mol)

## SC1CCCC(S)O1

ion formed: atom, proton affinity (kcal/mol)
SC1CCCC(S)[OH+]1: O, 198.7
SC1CCCC([SH2+])O1: S, 192.5

## SC1CCCC(c2ccccc2)O1

SC1CCCC(c2ccccc2)[OH+]1: O, 204.3
[SH2+]C1CCCC(c2ccccc2)O1: S, 194.1

## c1ccc(C2CCCCO2)cc1

c1ccc(C2CCCC[OH+]2)cc1: O, 204.4